Computed positions (Å) and forces (eV/Å, ±0.009), distorted molecules. Atoms in the order of the SMILES, hydrogens last

**COC(=O)[C@@H]1CC[C@H]([S@](C)=O)C1**

Energy above the relaxed shape: 1.99 eV

atom  x (Å)  y (Å)  z (Å)  Fx (eV/Å)  Fy (eV/Å)  Fz (eV/Å)
C1    -1.58  -0.01  3.08   0.01       0.03       0.03
O2    -0.57  -0.70  2.34   0.10       0.00       0.01
C3    0.35   0.09   1.78   -0.21      0.08       0.08
O4    0.43   1.27   2.01   0.13       -0.05      0.02
C5    1.28   -0.69  0.88   -0.02      0.04       0.03
C6    2.10   0.26   0.01   0.01       -0.07      -0.03
C7    1.11   0.66   -1.08  0.05       0.14       0.01
C8    0.29   -0.61  -1.35  -0.09      0.05       0.51
S9    -1.50  -0.29  -1.45  -1.21      2.43       3.60
C10   -1.45  0.85   -2.84  -0.27      0.29       0.33
O11   -1.97  0.75   0.10   1.56       -2.72      -4.55
C12   0.54   -1.55  -0.14  0.03       -0.02      0.03
H13   -2.24  -0.77  3.47   -0.01      -0.02      0.01
H14   -2.12  0.66   2.41   0.01       -0.03      -0.02
H15   -1.13  0.57   3.89   0.02       -0.02      0.00
H16   1.90   -1.31  1.54   -0.01      0.00       -0.03
H17   2.95   -0.29  -0.41  0.02       0.00       0.00
H18   2.48   1.11   0.57   -0.03      0.00       -0.02
H19   1.59   1.04   -1.98  0.01       -0.02      -0.01
H20   0.46   1.44   -0.68  -0.03      -0.03      0.01
H21   0.54   -1.09  -2.29  -0.12      0.03       -0.03
H22   -1.05  0.34   -3.71  0.04       -0.11      0.06
H23   -2.48  1.15   -3.03  0.03       0.02       0.00
H24   -0.85  1.72   -2.57  -0.03      -0.04      -0.02
H25   1.18   -2.37  -0.46  0.01       0.00       -0.03
H26   -0.38  -1.98  0.26   0.00       0.01       0.01

**CS[C@@H]1CC[C@H](C(N)=O)C1=O**

Energy above the relaxed shape: 0.51 eV

atom  x (Å)  y (Å)  z (Å)  Fx (eV/Å)  Fy (eV/Å)  Fz (eV/Å)
C1    1.85   -2.39  0.07   0.02       0.00       -0.01
S2    0.96   -1.41  1.28   -0.04      -0.03      0.05
C3    1.28   0.26   0.63   0.07       0.22       -0.06
C4    0.62   1.28   1.56   1.20       2.92       -0.73
C5    -0.87  1.23   1.19   0.10       0.22       -0.09
C6    -0.87  1.00   -0.32  -0.01      0.01       0.00
C7    -2.09  0.24   -0.85  0.01       0.01       0.02
N8    -1.99  -0.13  -2.15  -0.03      -0.03      -0.02
O9    -3.07  0.06   -0.16  -0.01      -0.01      0.00
C10   0.47   0.36   -0.64  0.03       0.01       -0.03
O11   0.84   -0.01  -1.74  -0.02      0.01       0.04
H12   1.44   -2.25  -0.93  0.00       0.01       0.00
H13   2.91   -2.13  0.07   0.00       0.00       0.00
H14   1.73   -3.43  0.37   -0.01      0.01       0.00
H15   2.35   0.39   0.47   -0.02      -0.01      0.01
H16   0.80   1.07   2.61   0.09       0.20       -0.02
H17   1.12   2.47   1.29   -1.44      -3.47      0.78
H18   -1.40  2.13   1.47   -0.01      -0.03      0.00
H19   -1.36  0.39   1.67   0.03       -0.05      0.04
H20   -0.85  1.96   -0.86  0.00       0.00       0.01
H21   -1.07  -0.16  -2.57  0.01       0.00       0.00
H22   -2.72  -0.73  -2.50  0.02       0.02       0.01

**C=C[C@@H](S)O/C=C/N(C)C**

Energy above the relaxed shape: 0.43 eV

atom  x (Å)  y (Å)  z (Å)  Fx (eV/Å)  Fy (eV/Å)  Fz (eV/Å)
C1    1.52   -0.02  3.61   2.30       2.14       0.48
C2    2.23   0.62   2.65   -0.90      -1.04      0.27
C3    1.88   0.50   1.20   0.89       0.68       -0.25
S4    3.32   -0.24  0.27   -0.10      0.00       0.29
O5    0.73   -0.23  1.06   -1.66      -0.29      -1.30
C6    0.17   -0.17  -0.27  2.03       -0.67      1.92
C7    -1.08  0.21   -0.41  -0.10      -0.37      -3.30
N8    -1.74  0.29   -1.67  0.08       0.57       2.17
C9    -3.10  -0.16  -1.64  -0.33      0.70       -0.24
C10   -1.03  -0.20  -2.76  2.17       0.35       -2.48
H11   0.66   -0.57  3.41   -1.39      -0.99      -0.43
H12   1.82   0.17   4.64   -0.20      -0.38      -0.38
H13   3.11   1.19   2.89   0.06       0.17       0.01
H14   1.77   1.49   0.73   0.11       -0.09      0.14
H15   3.42   -1.27  1.13   0.07       0.03       -0.13
H16   0.86   -0.54  -1.00  -0.07      0.05       -0.36
H17   -1.63  0.49   0.40   -1.48      0.75       2.09
H18   -3.60  0.27   -0.79  -0.26      0.21       0.42
H19   -3.16  -1.22  -1.57  -0.19      -1.09      -0.01
H20   -3.64  0.18   -2.54  0.18       -0.09      0.08
H21   -1.60  -0.02  -3.69  0.11       -0.10      0.37
H22   -0.74  -1.26  -2.76  -0.28      -0.05      0.35
H23   -0.05  0.37   -2.90  -1.07      -0.50      0.28

**COCO[SiH2][Si](C)(C)C**

Energy above the relaxed shape: 0.80 eV

atom  x (Å)  y (Å)  z (Å)  Fx (eV/Å)  Fy (eV/Å)  Fz (eV/Å)
C1    0.88   -0.02  2.88   0.00       -0.01      0.03
O2    1.47   -0.47  1.67   0.02       0.01       -0.01
C3    2.32   0.48   1.10   0.02       -0.01      -0.01
O4    1.62   1.57   0.57   0.02       -0.01      0.00
Si5   0.85   1.45   -0.90  -0.02      0.04       0.07
Si6   -0.84  -0.17  -1.01  0.26       0.03       -1.18
C7    -0.11  -1.89  -1.06  -0.05      -0.02      0.15
C8    -2.11  0.04   0.26   3.28       -1.39      4.83
C9    -1.80  0.13   -2.60  0.32       -0.04      -0.36
H10   0.29   0.89   2.71   -0.01      0.00       -0.01
H11   1.66   0.19   3.62   0.00       0.00       -0.01
H12   0.24   -0.81  3.24   0.00       0.01       0.00
H13   2.88   -0.05  0.32   -0.01      0.01       0.01
H14   3.00   0.88   1.86   -0.01      0.00       -0.01
H15   0.32   2.80   -1.15  -0.01      -0.01      0.00
H16   1.88   1.15   -1.93  -0.03      -0.02      0.00
H17   0.49   -2.08  -0.17  -0.01      -0.01      -0.01
H18   0.52   -2.03  -1.93  -0.02      0.06       0.01
H19   -0.90  -2.64  -1.10  0.00       0.00       0.00
H20   -1.50  -0.24  1.38   -1.34      0.66       -2.94
H21   -2.42  1.00   0.52   -0.89      1.53       -0.14
H22   -2.84  -0.70  0.34   -1.48      -0.85      -0.39
H23   -2.26  1.12   -2.61  0.01       0.00       0.04
H24   -2.60  -0.61  -2.70  0.02       0.00       0.03
H25   -1.16  0.05   -3.48  -0.07      0.02       -0.10

**O[C@H](C1CCC1)[C@@H](O)Cc1cccs1**

Energy above the relaxed shape: 0.64 eV

atom  x (Å)  y (Å)  z (Å)  Fx (eV/Å)  Fy (eV/Å)  Fz (eV/Å)
O1    -1.02  1.72   1.12   0.77       0.16       -1.08
C2    -0.30  1.60   -0.15  -0.18      -1.33      1.52
C3    -1.28  1.20   -1.26  0.03       1.57       2.53
C4    -2.39  0.19   -0.95  0.85       -3.35      -0.13
C5    -3.36  1.03   -1.72  0.35       0.48       -2.22
C6    -2.39  2.23   -1.51  -0.73      -0.04      -0.24
C7    0.86   0.57   0.05   0.38       3.07       -0.92
O8    1.66   1.19   1.08   0.31       -1.16      0.01
C9    0.44   -0.80  0.36   -2.31      -0.61      1.93
C10   1.53   -1.67  0.73   2.44       -1.14      1.41
C11   2.07   -1.97  1.99   -0.12      -0.66      -2.00
C12   3.23   -2.83  1.92   -0.73      1.09       0.43
C13   3.62   -3.07  0.66   -0.47      0.12       -1.45
S14   2.54   -2.33  -0.52  0.66       -0.55      0.94
H15   -0.35  1.94   1.79   -0.23      -0.13      -0.40
H16   0.18   2.55   -0.39  -0.10      0.07       -0.04
H17   -0.70  1.04   -2.11  0.54       -0.66      -1.43
H18   -2.63  0.12   0.11   0.23       0.24       -0.18
H19   -2.20  -0.88  -1.34  -0.47      1.62       0.61
H20   -4.37  1.12   -1.40  -0.77      0.08       0.40
H21   -3.36  0.73   -2.81  -0.06      0.34       1.04
H22   -2.66  2.77   -0.62  0.19       -0.01      0.17
H23   -2.24  2.93   -2.32  -0.01      0.14       -0.26
H24   1.43   0.61   -0.90  -0.01      -0.23      0.26
H25   2.33   0.54   1.39   -0.70      0.58       -0.35
H26   -0.26  -0.75  1.26   0.57       0.06       -0.86
H27   -0.14  -1.24  -0.43  -0.18      0.10       -0.47
H28   1.62   -1.71  2.90   -0.51      0.42       0.75
H29   3.74   -3.16  2.79   0.16       -0.20      0.20
H30   4.46   -3.66  0.34   0.12       -0.08      -0.16

**C=CC/C(=N/O)C1CCC1**

Energy above the relaxed shape: 1.08 eV

atom  x (Å)  y (Å)  z (Å)  Fx (eV/Å)  Fy (eV/Å)  Fz (eV/Å)
C1    -0.02  -1.94  -2.44  -3.11      0.18       2.17
C2    -1.07  -1.47  -1.65  2.89       -0.05      -2.05
C3    -1.27  -0.03  -1.36  1.82       0.67       0.56
C4    -1.10  0.25   0.13   -3.43      1.05       -0.16
N5    -2.23  0.59   0.73   1.81       -0.96      -1.67
O6    -1.98  0.69   2.08   -1.59      0.81       1.79
C7    0.16   0.15   0.85   0.48       -3.13      -0.30
C8    0.80   1.33   1.52   -0.94      2.02       2.98
C9    2.16   0.79   1.09   0.60       0.97       -0.47
C10   1.47   -0.03  -0.07  1.00       -2.74      5.29
H11   0.05   -3.00  -2.60  0.20       -0.18      -0.15
H12   0.68   -1.29  -2.90  0.36       0.46       -0.23
H13   -1.78  -2.10  -1.17  -0.34      -0.89      0.13
H14   -2.24  0.29   -1.66  -0.95      0.32       -0.11
H15   -0.52  0.59   -1.89  -0.44      -0.42      0.05
H16   -2.87  0.95   2.45   1.43       -0.42      -0.53
H17   0.05   -0.73  1.59   0.44       1.25       -1.02
H18   0.47   2.30   1.03   0.70       -1.08      0.33
H19   0.61   1.51   2.70   0.39       -0.61      -2.83
H20   2.63   0.18   1.87   -0.34      -0.15      -0.31
H21   2.87   1.57   0.84   0.20       -0.19      -0.25
H22   1.41   0.51   -0.92  -0.10      1.58       -2.90
H23   1.93   -1.07  -0.17  -1.08      1.51       -0.30

**CCC[C@@H](O)[Si](C)(C)C**

Energy above the relaxed shape: 4.90 eV

atom  x (Å)  y (Å)  z (Å)  Fx (eV/Å)  Fy (eV/Å)  Fz (eV/Å)
C1    -1.31  -3.09  1.91   1.44       5.28       -3.46
C2    -0.41  -2.53  0.63   -1.17      -1.60      -0.11
C3    -0.45  -1.02  0.63   6.17       0.98       2.39
C4    0.41   -0.30  -0.43  -0.97      -6.04      -2.70
O5    -0.28  -0.73  -1.90  0.49       -3.74      1.80
Si6   0.51   1.41   -0.70  -1.43      2.40       6.43
C7    1.45   1.97   -2.00  3.34       1.02       -7.44
C8    1.37   1.98   1.03   2.42       -3.82      -5.87
C9    -1.16  2.14   -0.57  1.17       3.31       -4.89
H10   -0.93  -2.60  2.73   1.11       0.25       1.92
H11   -2.27  -2.66  1.81   -1.11      -0.23      -0.42
H12   -1.23  -4.06  1.86   -0.07      -4.91      0.43
H13   0.66   -2.94  0.66   -1.65      0.59       -0.02
H14   -0.96  -2.94  -0.34  1.25       0.71       1.79
H15   -1.36  -0.64  0.49   -4.28      1.38       -0.15
H16   0.01   -0.58  1.71   -1.37      -1.26      -2.52
H17   1.36   -0.85  -0.59  -0.14      0.49       0.57
H18   -0.33  -1.84  -1.88  0.29       4.65       0.03
H19   0.85   1.59   -3.07  1.62       1.31       2.91
H20   2.51   1.47   -2.17  -2.09      0.80       0.65
H21   1.67   3.11   -2.08  -0.74      -2.04      0.19
H22   0.85   1.77   1.84   -2.21      -1.61      3.78
H23   1.51   2.96   1.01   0.79       4.63       -0.24
H24   2.39   1.49   0.92   -1.06      0.45       0.85
H25   -1.75  1.85   -1.46  0.42       0.19       -0.14
H26   -1.10  3.32   -0.69  -0.19      -2.29      0.57
H27   -1.81  1.86   0.13   -2.03      -0.89      3.65